Computed bond dissociation enthalpies (isolated molecules, 298.15 K, from a machine-learned potential, ±0.02 eV):

CON1CCC(S(C)(=O)=O)CC1

| bond | radicals formed | bond dissociation enthalpy (eV) |
| --- | --- | --- |
| C-O | methyl radical, [CH3] + CS(=O)(=O)C1CCN([O])CC1 | 2.385 |
| N-O | methoxy radical, C[O] + CS(=O)(=O)C1CC[N]CC1 | 2.439 |
| C-S | CON1CC[CH]CC1 + C[S](=O)=O | 3.117 |
| C-S | CON1CCC([S](=O)=O)CC1 + methyl radical, [CH3] | 3.087 |
| C-H | [CH2]ON1CCC(S(C)(=O)=O)CC1 + hydrogen atom, [H] | 4.198 |
| C-H | CON1[CH]CC(S(C)(=O)=O)CC1 + hydrogen atom, [H] | 4.116 |
| C-H | CON1C[CH]C(S(C)(=O)=O)CC1 + hydrogen atom, [H] | 4.348 |
| C-H | CON1CC[C](S(C)(=O)=O)CC1 + hydrogen atom, [H] | 4.202 |
| C-H | [CH2]S(=O)(=O)C1CCN(OC)CC1 + hydrogen atom, [H] | 4.523 |

CON1CCC(S)CC1

| bond | radicals formed | bond dissociation enthalpy (eV) |
| --- | --- | --- |
| C-O | methyl radical, [CH3] + [O]N1CCC(S)CC1 | 2.371 |
| N-O | methoxy radical, C[O] + SC1CC[N]CC1 | 2.424 |
| C-S | CON1CC[CH]CC1 + sulfanyl radical, [SH] | 3.251 |
| C-H | [CH2]ON1CCC(S)CC1 + hydrogen atom, [H] | 4.187 |
| C-H | CON1[CH]CC(S)CC1 + hydrogen atom, [H] | 4.120 |
| C-H | CON1C[CH]C(S)CC1 + hydrogen atom, [H] | 4.370 |
| C-H | CON1CC[C](S)CC1 + hydrogen atom, [H] | 4.057 |
| S-H | CON1CCC([S])CC1 + hydrogen atom, [H] | 3.813 |

CON1CCC([N+](=O)[O-])CC1

| bond | radicals formed | bond dissociation enthalpy (eV) |
| --- | --- | --- |
| C-O | methyl radical, [CH3] + [O]N1CCC([N+](=O)[O-])CC1 | 2.411 |
| N-O | methoxy radical, C[O] + O=[N+]([O-])C1CC[N]CC1 | 2.441 |
| C-H | [CH2]ON1CCC([N+](=O)[O-])CC1 + hydrogen atom, [H] | 4.202 |
| C-H | CON1[CH]CC([N+](=O)[O-])CC1 + hydrogen atom, [H] | 4.123 |
| C-H | CON1C[CH]C([N+](=O)[O-])CC1 + hydrogen atom, [H] | 4.368 |
| C-H | CON1CC[C]([N+](=O)[O-])CC1 + hydrogen atom, [H] | 4.079 |
| C-N | CON1CC[CH]CC1 + O=[N+][O-] | 2.700 |